Geometry (computed, isolated molecules, Å, at the energy minimum):

40
C11H19N4O3PS2
H 4.140 0.202 2.320
H -2.710 0.402 -4.929
C -0.808 0.399 0.462
N -2.693 -0.253 -4.159
H -4.048 2.859 0.977
C -0.193 0.405 -3.259
P 3.623 -1.551 0.672
C 2.695 -2.297 2.069
H 1.882 -2.908 1.678
C -0.549 -0.339 1.745
C -3.199 3.028 1.633
H 2.854 0.443 -0.498
H -3.074 0.147 -3.311
C 4.706 -0.401 1.609
N -2.138 2.062 -0.665
C 2.370 -0.295 0.141
O -0.706 -1.211 -5.238
H -1.773 1.714 2.447
C -0.665 0.755 -1.885
H -2.199 -1.632 1.922
N -2.332 1.863 1.624
H 5.451 -0.981 2.152
H -2.684 3.927 1.291
H 1.938 0.204 1.009
H 5.232 0.256 0.917
H -0.262 1.258 -3.927
C -1.113 -1.724 1.850
C -0.208 0.076 -0.730
H -3.554 3.175 2.648
C -1.747 1.463 0.458
S -1.210 -0.900 -3.942
O -1.335 -1.890 -2.920
N -1.615 1.676 -1.831
S 1.072 -1.146 -0.810
H -0.731 -2.211 2.743
H 2.286 -1.539 2.740
O 0.006 0.223 2.669
H 3.364 -2.949 2.629
H 0.817 -0.001 -3.257
H -0.888 -2.306 0.959
SMILES: CNc1nnc(CS(N)(=O)=O)c(SCP(C)C)c1C(C)=O

12
C3H4FN3O
N 0.492 0.103 -1.235
C -1.384 1.387 0.463
F 2.530 -2.578 -0.706
N -0.757 0.117 0.800
H -0.673 2.215 0.467
C 0.199 -0.326 -0.054
H -1.811 1.311 -0.533
H -0.538 -0.031 1.770
H -2.178 1.578 1.177
C 1.690 -1.591 -0.766
N 1.502 -0.772 -1.717
O 0.928 -1.414 0.335
SMILES: CNc1nnc(F)o1

30
C8H13BN4O4
H 2.134 2.952 -0.776
H -1.412 0.834 1.447
H 4.011 1.038 -1.073
C 0.208 1.578 0.266
C -0.238 -0.764 0.582
C -0.636 -3.129 0.669
H -2.771 -2.490 1.875
H -2.940 -1.188 0.690
C -2.337 -1.558 1.524
H -1.181 -3.857 1.270
O 0.824 4.033 0.380
O -1.384 3.505 0.897
H -1.945 -2.797 -2.237
C -0.568 0.587 0.818
H -2.044 2.812 0.909
H -2.388 -0.846 2.347
C 3.357 1.556 -1.777
O -0.554 -4.375 -1.386
N 2.137 2.021 -1.152
H 0.427 -3.324 0.783
B -0.144 3.084 0.520
H 3.126 0.863 -2.581
N 1.581 -0.157 -0.711
C -0.962 -3.419 -0.784
N -0.959 -1.808 1.147
O -1.813 -2.520 -1.321
H 3.876 2.419 -2.187
C 1.315 1.131 -0.516
N 0.793 -1.097 -0.178
H 0.489 4.915 0.557
SMILES: CNc1nnc(N(C)CC(=O)O)cc1B(O)O